## Geometry and vibrations of C[C@]1(B(O)O)N[C@@H](NC(=O)[C@@]23CCC[C@H]2CCNC3)CS1, C13H24BN3O3S, calculated (isolated molecules, Å, at the energy minimum)

Vibrational wavenumbers, cm⁻¹: 18, 28, 55, 68, 75, 90, 117, 142, 151, 178, 190, 203, 234, 251, 258, 276, 290, 321, 332, 343, 352, 386, 398, 433, 468, 474, 486, 511, 521, 534, 555, 585, 612, 621, 675, 686, 733, 750, 767, 768, 788, 814, 829, 841, 877, 892, 893, 913, 917, 928, 942, 975, 985, 1002, 1010, 1021, 1030, 1060, 1073, 1078, 1088, 1111, 1130, 1135, 1140, 1148, 1156, 1166, 1180, 1189, 1200, 1205, 1229, 1239, 1248, 1257, 1277, 1290, 1297, 1327, 1330, 1335, 1344, 1348, 1356, 1382, 1396, 1405, 1412, 1418, 1425, 1438, 1456, 1480, 1482, 1488, 1488, 1493, 1495, 1501, 1503, 1512, 1513, 1571, 1703, 2956, 2962, 2970, 3024, 3030, 3039, 3044, 3059, 3060, 3068, 3077, 3086, 3089, 3101, 3107, 3115, 3128, 3132, 3137, 3407, 3478, 3537, 3709, 3860
Zero-point energy: 1018.4 kJ/mol
Entropy at 298.15 K (vibrations below 60 cm^-1 counted as 60): 608.1 J/(mol K)
Rotational constants (GHz): 0.526, 0.162, 0.158

45
C[C@]1(B(O)O)N[C@@H](NC(=O)[C@@]23CCC[C@H]2CCNC3)CS1 C13H24BN3O3S
H 0.2516 3.7933 0.9312
H 1.9775 1.0521 2.9698
H -1.4521 -3.5058 -2.4646
H -0.4009 -1.6616 -1.1952
H -1.2400 2.4425 2.1218
H 1.1865 -1.2578 4.5351
C -1.5537 -0.0055 -1.2034
N -0.5910 -0.9038 -1.8461
H -2.8882 1.4785 -2.0530
C 1.5975 0.4837 2.1084
H 1.1529 -0.6516 -3.0649
C 2.2238 1.0974 0.8723
C 0.7154 -1.2176 3.5534
C -2.0529 -2.6817 -2.8563
C 0.0696 0.7006 2.1625
H -0.0884 0.6742 4.3022
H -1.3053 -0.3365 3.5184
H 2.4152 3.0480 1.7388
C -1.1714 -1.4612 -3.0821
H 0.2440 2.6189 3.0746
C 1.7714 -0.9882 2.4472
H 2.2635 3.0747 -0.0234
H 0.5044 -2.3996 -5.8583
H 1.5548 -1.6098 1.5793
C -0.1751 2.2080 2.1458
N -0.9655 0.6672 -0.0781
N 0.4505 2.8025 0.9551
C 1.9001 2.5901 0.8821
H 1.8350 0.6291 -0.0351
C -1.9568 0.9696 -2.2890
B -0.0094 -1.6611 -4.1467
O 1.2033 -1.0950 -3.9237
C -0.6392 -0.0461 1.0252
H 3.3066 0.9639 0.8763
H 0.1887 -2.1538 3.3955
H 2.7843 -1.2118 2.7808
H -2.8552 -2.4650 -2.1515
H -2.4951 -3.0083 -3.7958
O -0.9063 -1.2405 1.1127
C -0.2665 -0.0179 3.4767
O -0.2523 -2.3907 -5.2687
H -0.5490 1.5910 -0.1669
S -2.1866 -0.0605 -3.7601
H -2.4297 -0.5553 -0.8473
H -1.1664 1.7012 -2.4547